Computed geometry and vibrations of CC(=O)C[C@H]1N[C@H]1C(F)F, C6H9F2NO (gas phase, Å, at the energy minimum)

Harmonic vibrations (cm^-1): 25, 36, 56, 137, 147, 171, 270, 332, 389, 400, 421, 476, 568, 596, 606, 816, 840, 883, 907, 946, 980, 1002, 1047, 1060, 1104, 1136, 1160, 1169, 1201, 1237, 1263, 1283, 1338, 1353, 1393, 1398, 1450, 1472, 1475, 1486, 1521, 1778, 3037, 3041, 3104, 3112, 3123, 3165, 3172, 3183, 3537
Zero-point energy: 4.079 eV
Entropy at 298.15 K (vibrations below 60 cm^-1 counted as 60): 425.3 J/(mol K)
Rotational constants (GHz): 2.052, 0.869, 0.707

19
CC(=O)C[C@H]1N[C@H]1C(F)F
C -0.432 0.147 1.667
F 0.501 1.344 -3.150
C -1.868 0.436 2.007
C 0.131 0.818 -1.954
F -0.328 1.851 -1.193
H -1.926 1.024 2.917
H 2.287 -1.615 -1.520
H -1.003 -0.849 -0.156
H -2.316 0.992 1.182
H 1.984 -0.666 0.583
C -0.189 -0.871 0.567
O 0.491 0.680 2.241
H -2.429 -0.492 2.116
H -0.689 0.125 -2.129
H 2.228 0.729 -1.407
C 1.307 0.173 -1.297
H -0.227 -1.861 1.032
N 1.334 -1.292 -1.411
C 1.143 -0.671 -0.096